Computed enthalpies of homolysis (gas phase, 298.15 K, ±0.5 kcal/mol)

NC(=O)N1CCN(C(F)(F)F)CC1:

bond,radicals formed,enthalpy of homolysis (kcal/mol)
C-N,[NH2] + O=[C]N1CCN(C(F)(F)F)CC1,95.0
C-N,N[C]=O + FC(F)(F)N1CC[N]CC1,89.5
C-N,NC(=O)N1CC[N]CC1 + F[C](F)F,96.3
C-F,NC(=O)N1CCN([C](F)F)CC1 + [F],125.2
N-H,[NH]C(=O)N1CCN(C(F)(F)F)CC1 + [H],106.8
C-H,NC(=O)N1[CH]CN(C(F)(F)F)CC1 + [H],94.6
C-H,NC(=O)N1C[CH]N(C(F)(F)F)CC1 + [H],96.2

N#Cc1cccc2cc(O)[nH]c12:

bond,radicals formed,enthalpy of homolysis (kcal/mol)
C-C,[C]#N + Oc1cc2ccc[c]c2[nH]1,136.7
C-O,N#Cc1cccc2c[c][nH]c12 + [OH],117.8
C-H,N#Cc1[c]ccc2cc(O)[nH]c12 + [H],114.9
C-H,N#Cc1c[c]cc2cc(O)[nH]c12 + [H],113.5
C-H,N#Cc1cc[c]c2cc(O)[nH]c12 + [H],113.4
C-H,N#Cc1cccc2[c]c(O)[nH]c12 + [H],121.1
O-H,N#Cc1cccc2cc([O])[nH]c12 + [H],71.8
N-H,N#Cc1cccc2c1[N]C(O)=C2 + [H],86.4

CC(=O)NCCC(Br)C(N)=O:

bond,radicals formed,enthalpy of homolysis (kcal/mol)
C-C,[CH3] + NC(=O)C(Br)CCN[C]=O,88.7
C-N,C[C]=O + [NH]CCC(Br)C(N)=O,98.0
C-N,CC([NH])=O + [CH2]CC(Br)C(N)=O,98.4
C-C,[CH2]NC(C)=O + [CH2]C(Br)C(N)=O,84.6
C-C,[CH2]CNC(C)=O + NC(=O)[CH]Br,87.4
C-Br,CC(=O)NCC[CH]C(N)=O + [Br],63.8
C-C,CC(=O)NCC[CH]Br + N[C]=O,86.4
C-N,CC(=O)NCCC(Br)[C]=O + [NH2],102.0
C-H,[CH2]C(=O)NCCC(Br)C(N)=O + [H],99.5
N-H,CC(=O)[N]CCC(Br)C(N)=O + [H],108.7
C-H,CC(=O)N[CH]CC(Br)C(N)=O + [H],92.1
C-H,CC(=O)NC[CH]C(Br)C(N)=O + [H],99.4
C-H,CC(=O)NCC[C](Br)C(N)=O + [H],90.9
N-H,CC(=O)NCCC(Br)C([NH])=O + [H],113.1